Bonds broken and formed, calculated (gas phase, 298.15 K, bond dissociation enthalpies in kJ/mol, from a machine-learned potential, ±2 kJ/mol)

CC(=O)Nc1nccc(C(=O)O)n1 + hydrogen chloride, Cl → CC(=O)Nc1nc(Cl)cc(C(=O)O)n1 + hydrogen, [H][H]: ΔH 60 kJ/mol
  broken: C-H in CC(=O)Nc1nccc(C(=O)O)n1 452, Cl-H in hydrogen chloride, Cl 431
  formed: C-Cl in CC(=O)Nc1nc(Cl)cc(C(=O)O)n1 388, H-H in hydrogen, [H][H] 435